Bond dissociation enthalpies (calculated, isolated molecules, 298.15 K, some bonds left out, machine-learned potential, ±0.02 eV)

C=C(C)C(C=O)c1ccccc1:

{"bond": "C-H", "radicals_formed": "C=C(C)C(C=O)c1cc[c]cc1 + [H]", "bond_dissociation_enthalpy_ev": 4.898}
{"bond": "C-H", "radicals_formed": "C=C(C)C(C=O)c1[c]cccc1 + [H]", "bond_dissociation_enthalpy_ev": 4.898}
{"bond": "C-H", "radicals_formed": "C=C(C)C(C=O)c1c[c]ccc1 + [H]", "bond_dissociation_enthalpy_ev": 4.885}
{"bond": "C-H", "radicals_formed": "[CH]=C(C)C(C=O)c1ccccc1 + [H]", "bond_dissociation_enthalpy_ev": 4.858}
{"bond": "C-C", "radicals_formed": "C=[C]C(C=O)c1ccccc1 + [CH3]", "bond_dissociation_enthalpy_ev": 4.306}
{"bond": "C-H", "radicals_formed": "[CH2]C(=C)C(C=O)c1ccccc1 + [H]", "bond_dissociation_enthalpy_ev": 3.890}
{"bond": "C-H", "radicals_formed": "C=C(C)C([C]=O)c1ccccc1 + [H]", "bond_dissociation_enthalpy_ev": 3.867}
{"bond": "C-C", "radicals_formed": "C=C(C)[CH]C=O + [c]1ccccc1", "bond_dissociation_enthalpy_ev": 3.587}
{"bond": "C-C", "radicals_formed": "C=[C]C + O=C[CH]c1ccccc1", "bond_dissociation_enthalpy_ev": 3.444}
{"bond": "C-H", "radicals_formed": "C=C(C)[C](C=O)c1ccccc1 + [H]", "bond_dissociation_enthalpy_ev": 3.400}
{"bond": "C-C", "radicals_formed": "C=C(C)[CH]c1ccccc1 + [CH]=O", "bond_dissociation_enthalpy_ev": 2.800}

C#CCCc1cccc(C(=O)OC)c1:

{"bond": "C-H", "radicals_formed": "[C]#CCCc1cccc(C(=O)OC)c1 + [H]", "bond_dissociation_enthalpy_ev": 5.777}
{"bond": "C-C", "radicals_formed": "[C]#C + [CH2]Cc1cccc(C(=O)OC)c1", "bond_dissociation_enthalpy_ev": 5.441}
{"bond": "C-H", "radicals_formed": "C#CCCc1cc[c]c(C(=O)OC)c1 + [H]", "bond_dissociation_enthalpy_ev": 4.939}
{"bond": "C-H", "radicals_formed": "C#CCCc1[c]c(C(=O)OC)ccc1 + [H]", "bond_dissociation_enthalpy_ev": 4.923}
{"bond": "C-H", "radicals_formed": "C#CCCc1c[c]cc(C(=O)OC)c1 + [H]", "bond_dissociation_enthalpy_ev": 4.893}
{"bond": "C-H", "radicals_formed": "C#CCCc1[c]ccc(C(=O)OC)c1 + [H]", "bond_dissociation_enthalpy_ev": 4.891}
{"bond": "C-C", "radicals_formed": "C#CCCc1c[c]ccc1 + CO[C]=O", "bond_dissociation_enthalpy_ev": 4.674}
{"bond": "C-C", "radicals_formed": "C#CC[CH2] + COC(=O)c1c[c]ccc1", "bond_dissociation_enthalpy_ev": 4.510}
{"bond": "C-O", "radicals_formed": "C#CCCc1cccc([C]=O)c1 + C[O]", "bond_dissociation_enthalpy_ev": 4.358}
{"bond": "C-H", "radicals_formed": "C#C[CH]Cc1cccc(C(=O)OC)c1 + [H]", "bond_dissociation_enthalpy_ev": 3.876}
{"bond": "C-H", "radicals_formed": "C#CC[CH]c1cccc(C(=O)OC)c1 + [H]", "bond_dissociation_enthalpy_ev": 3.874}
{"bond": "C-O", "radicals_formed": "C#CCCc1cccc(C([O])=O)c1 + [CH3]", "bond_dissociation_enthalpy_ev": 3.791}
{"bond": "C-C", "radicals_formed": "C#C[CH2] + [CH2]c1cccc(C(=O)OC)c1", "bond_dissociation_enthalpy_ev": 2.902}

O=[N+]([O-])c1nnnn1CCO:

{"bond": "O-H", "radicals_formed": "[O]CCn1nnnc1[N+](=O)[O-] + [H]", "bond_dissociation_enthalpy_ev": 4.647}
{"bond": "C-N", "radicals_formed": "O=[N+]([O-])C1=NN=N[N]1 + [CH2]CO", "bond_dissociation_enthalpy_ev": 4.512}
{"bond": "C-H", "radicals_formed": "O=[N+]([O-])c1nnnn1[CH]CO + [H]", "bond_dissociation_enthalpy_ev": 4.188}
{"bond": "C-O", "radicals_formed": "[CH2]Cn1nnnc1[N+](=O)[O-] + [OH]", "bond_dissociation_enthalpy_ev": 4.169}
{"bond": "C-H", "radicals_formed": "O=[N+]([O-])c1nnnn1C[CH]O + [H]", "bond_dissociation_enthalpy_ev": 4.161}
{"bond": "C-C", "radicals_formed": "[CH2]n1nnnc1[N+](=O)[O-] + [CH2]O", "bond_dissociation_enthalpy_ev": 3.678}
{"bond": "C-N", "radicals_formed": "O=[N+][O-] + OCCn1[c]nnn1", "bond_dissociation_enthalpy_ev": 2.994}

CC(C)(C)CC(O)Cc1ccccc1:

{"bond": "C-H", "radicals_formed": "CC(C)(C)CC(O)Cc1cc[c]cc1 + [H]", "bond_dissociation_enthalpy_ev": 4.899}
{"bond": "C-H", "radicals_formed": "CC(C)(C)CC(O)Cc1[c]cccc1 + [H]", "bond_dissociation_enthalpy_ev": 4.883}
{"bond": "C-H", "radicals_formed": "CC(C)(C)CC(O)Cc1c[c]ccc1 + [H]", "bond_dissociation_enthalpy_ev": 4.883}
{"bond": "O-H", "radicals_formed": "CC(C)(C)CC([O])Cc1ccccc1 + [H]", "bond_dissociation_enthalpy_ev": 4.587}
{"bond": "C-C", "radicals_formed": "[CH2]C(O)CC(C)(C)C + [c]1ccccc1", "bond_dissociation_enthalpy_ev": 4.549}
{"bond": "C-H", "radicals_formed": "[CH2]C(C)(C)CC(O)Cc1ccccc1 + [H]", "bond_dissociation_enthalpy_ev": 4.422}
{"bond": "C-H", "radicals_formed": "CC(C)(C)[CH]C(O)Cc1ccccc1 + [H]", "bond_dissociation_enthalpy_ev": 4.286}
{"bond": "C-O", "radicals_formed": "CC(C)(C)C[CH]Cc1ccccc1 + [OH]", "bond_dissociation_enthalpy_ev": 4.125}
{"bond": "C-H", "radicals_formed": "CC(C)(C)C[C](O)Cc1ccccc1 + [H]", "bond_dissociation_enthalpy_ev": 4.031}
{"bond": "C-H", "radicals_formed": "CC(C)(C)CC(O)[CH]c1ccccc1 + [H]", "bond_dissociation_enthalpy_ev": 3.907}
{"bond": "C-C", "radicals_formed": "C[C](C)C + [CH2]C(O)Cc1ccccc1", "bond_dissociation_enthalpy_ev": 3.733}
{"bond": "C-C", "radicals_formed": "[CH3] + C[C](C)CC(O)Cc1ccccc1", "bond_dissociation_enthalpy_ev": 3.733}
{"bond": "C-C", "radicals_formed": "[CH2]C(C)(C)C + O[CH]Cc1ccccc1", "bond_dissociation_enthalpy_ev": 3.731}
{"bond": "C-C", "radicals_formed": "CC(C)(C)C[CH]O + [CH2]c1ccccc1", "bond_dissociation_enthalpy_ev": 3.240}

NC(=O)CC(=O)OO[N+](=O)[O-]:

{"bond": "N-H", "radicals_formed": "[NH]C(=O)CC(=O)OO[N+](=O)[O-] + [H]", "bond_dissociation_enthalpy_ev": 4.984}
{"bond": "C-N", "radicals_formed": "[NH2] + O=[C]CC(=O)OO[N+](=O)[O-]", "bond_dissociation_enthalpy_ev": 4.436}
{"bond": "C-H", "radicals_formed": "NC(=O)[CH]C(=O)OO[N+](=O)[O-] + [H]", "bond_dissociation_enthalpy_ev": 4.060}
{"bond": "C-C", "radicals_formed": "N[C]=O + [CH2]C(=O)OO[N+](=O)[O-]", "bond_dissociation_enthalpy_ev": 3.605}
{"bond": "O-O", "radicals_formed": "NC(=O)CC([O])=O + [O][N+](=O)[O-]", "bond_dissociation_enthalpy_ev": 1.354}
{"bond": "N-O", "radicals_formed": "NC(=O)CC(=O)O[O] + O=[N+][O-]", "bond_dissociation_enthalpy_ev": 1.286}

CC(=O)Oc1c[nH]c2cc(C(=O)O)ccc12:

{"bond": "C-H", "radicals_formed": "CC(=O)Oc1[c][nH]c2cc(C(=O)O)ccc12 + [H]", "bond_dissociation_enthalpy_ev": 5.203}
{"bond": "C-H", "radicals_formed": "CC(=O)Oc1c[nH]c2[c]c(C(=O)O)ccc12 + [H]", "bond_dissociation_enthalpy_ev": 5.029}
{"bond": "C-H", "radicals_formed": "CC(=O)Oc1c[nH]c2cc(C(=O)O)[c]cc12 + [H]", "bond_dissociation_enthalpy_ev": 4.955}
{"bond": "C-H", "radicals_formed": "CC(=O)Oc1c[nH]c2cc(C(=O)O)c[c]c12 + [H]", "bond_dissociation_enthalpy_ev": 4.950}
{"bond": "C-O", "radicals_formed": "CC(=O)Oc1c[nH]c2cc([C]=O)ccc12 + [OH]", "bond_dissociation_enthalpy_ev": 4.733}
{"bond": "O-H", "radicals_formed": "CC(=O)Oc1c[nH]c2cc(C([O])=O)ccc12 + [H]", "bond_dissociation_enthalpy_ev": 4.728}
{"bond": "C-C", "radicals_formed": "CC(=O)Oc1c[nH]c2c[c]ccc12 + O=[C]O", "bond_dissociation_enthalpy_ev": 4.695}
{"bond": "C-O", "radicals_formed": "CC([O])=O + O=C(O)c1ccc2[c]c[nH]c2c1", "bond_dissociation_enthalpy_ev": 4.548}
{"bond": "C-H", "radicals_formed": "[CH2]C(=O)Oc1c[nH]c2cc(C(=O)O)ccc12 + [H]", "bond_dissociation_enthalpy_ev": 4.246}
{"bond": "C-C", "radicals_formed": "[CH3] + O=[C]Oc1c[nH]c2cc(C(=O)O)ccc12", "bond_dissociation_enthalpy_ev": 4.134}
{"bond": "N-H", "radicals_formed": "CC(=O)OC1=C[N]c2cc(C(=O)O)ccc21 + [H]", "bond_dissociation_enthalpy_ev": 3.897}
{"bond": "C-O", "radicals_formed": "C[C]=O + [O]c1c[nH]c2cc(C(=O)O)ccc12", "bond_dissociation_enthalpy_ev": 2.954}

C#CC1CC1N:

{"bond": "C-C", "radicals_formed": "[C]#C + NC1[CH]C1", "bond_dissociation_enthalpy_ev": 5.869}
{"bond": "C-H", "radicals_formed": "[C]#CC1CC1N + [H]", "bond_dissociation_enthalpy_ev": 5.653}
{"bond": "C-H", "radicals_formed": "C#CC1[CH]C1N + [H]", "bond_dissociation_enthalpy_ev": 4.716}
{"bond": "C-H", "radicals_formed": "C#C[C]1CC1N + [H]", "bond_dissociation_enthalpy_ev": 4.359}
{"bond": "C-H", "radicals_formed": "C#CC1C[C]1N + [H]", "bond_dissociation_enthalpy_ev": 4.334}
{"bond": "C-N", "radicals_formed": "C#CC1[CH]C1 + [NH2]", "bond_dissociation_enthalpy_ev": 4.233}
{"bond": "N-H", "radicals_formed": "C#CC1CC1[NH] + [H]", "bond_dissociation_enthalpy_ev": 4.214}

C1CN=NC1:

{"bond": "C-H", "radicals_formed": "[CH]1CN=NC1 + [H]", "bond_dissociation_enthalpy_ev": 4.253}
{"bond": "C-H", "radicals_formed": "[CH]1CCN=N1 + [H]", "bond_dissociation_enthalpy_ev": 3.720}